# Bond lengths and angles (calculated, isolated molecules, atoms numbered as in the SMILES, hydrogens last)

## C[C@H](CP(C)C)OB(O)CO/C=C\[C@@]1(N)C[C@@H](O)C1

bond	length (Å)
C1-C2	1.513
C2-C3	1.523
C3-P4	1.852
P4-C5	1.838
P4-C6	1.838
C2-O7	1.439
O7-B8	1.351
B8-O9	1.360
B8-C10	1.584
C10-O11	1.433
O11-C12	1.361
C12=C13	1.334
C13-C14	1.498
C14-N15	1.469
C14-C16	1.547
C16-C17	1.530
C17-O18	1.412
C17-C19	1.542
C19-C14	1.550
C1-H20	1.088
C1-H21	1.090
C1-H22	1.088
C2-H23	1.092
C3-H24	1.094
C3-H25	1.094
C5-H26	1.089
C5-H27	1.089
C5-H28	1.092
C6-H29	1.090
C6-H30	1.092
C6-H31	1.088
O9-H32	0.963
C10-H33	1.095
C10-H34	1.094
C12-H35	1.084
C13-H36	1.083
N15-H37	1.014
N15-H38	1.014
C16-H39	1.088
C16-H40	1.089
C17-H41	1.089
O18-H42	0.959
C19-H43	1.089
C19-H44	1.089

angle	value (degrees)
C1-C2-C3	113.7
C1-C2-O7	107.2
C3-C2-O7	109.9
C2-C3-P4	116.1
C3-P4-C5	96.8
C3-P4-C6	100.9
C5-P4-C6	98.5
C2-O7-B8	120.4
O7-B8-O9	121.7
O7-B8-C10	118.4
O9-B8-C10	119.9
B8-C10-O11	107.4
C10-O11-C12	115.5
O11-C12-C13	121.8

## C[C@H](CP(C)C)c1cc(Oc2cc[nH]c2)c([N+](=O)[O-])c(Cl)c1O

bond	length (Å)
C1-C2	1.528
C2-C3	1.535
C3-P4	1.852
P4-C5	1.840
P4-C6	1.838
C2-C7	1.513
C7:C8	1.392
C8:C9	1.390
C9-O10	1.361
O10-C11	1.377
C11:C12	1.418
C12:C13	1.373
C13:N14	1.367
N14:C15	1.371
C9:C16	1.385
C16-N17	1.463
N17=O18	1.219
N17-O19	1.220
C16:C20	1.386
C20-Cl21	1.724
C20:C22	1.393
C22-O23	1.359
C22:C7	1.400
C15:C11	1.370
C1-H24	1.087
C1-H25	1.090
C1-H26	1.090
C2-H27	1.093
C3-H28	1.093
C3-H29	1.094
C5-H30	1.090
C5-H31	1.092
C5-H32	1.089
C6-H33	1.089
C6-H34	1.089
C6-H35	1.092
C8-H36	1.080
C12-H37	1.076
C13-H38	1.074
N14-H39	1.001
C15-H40	1.074
O23-H41	0.964

angle	value (degrees)
C1-C2-C3	111.6
C1-C2-C7	113.2
C3-C2-C7	111.3
C2-C3-P4	114.1
C3-P4-C5	101.9
C3-P4-C6	97.7
C5-P4-C6	98.1
C2-C7-C8	118.9
C2-C7-C22	122.1
C8-C7-C22	119.0
C7-C8-C9	121.8
C8-C9-O10	125.2
C8-C9-C16	118.3
O10-C9-C16	116.4

## C[C@H](CP(C)C)c1nnc[nH]1

bond	length (Å)
C1-C2	1.524
C2-C3	1.538
C3-P4	1.846
P4-C5	1.831
P4-C6	1.833
C2-C7	1.498
C7:N8	1.309
N8:N9	1.385
N9:C10	1.304
C10:N11	1.360
N11:C7	1.365
C1-H12	1.087
C1-H13	1.089
C1-H14	1.089
C2-H15	1.096
C3-H16	1.093
C3-H17	1.094
C5-H18	1.089
C5-H19	1.089
C5-H20	1.091
C6-H21	1.091
C6-H22	1.089
C6-H23	1.089
C10-H24	1.075
N11-H25	1.009

angle	value (degrees)
C1-C2-C3	110.8
C1-C2-C7	110.0
C3-C2-C7	111.7
C2-C3-P4	114.4
C3-P4-C5	99.4
C3-P4-C6	99.8
C5-P4-C6	100.0
C2-C7-N8	125.6
C2-C7-N11	124.6
N8-C7-N11	109.8
C7-N8-N9	107.7
N8-N9-C10	106.9
N9-C10-N11	110.7
C10-N11-C7	104.9

## C[C@H](CP(C)C)c1scc(P(C)C)c1[C@](N)(B(O)OC=O)[N+](=O)[O-]

bond	length (Å)
C1-C2	1.526
C2-C3	1.537
C3-P4	1.849
P4-C5	1.836
P4-C6	1.837
C2-C7	1.509
C7:S8	1.725
S8:C9	1.702
C9:C10	1.367
C10-P11	1.839
P11-C12	1.835
P11-C13	1.839
C10:C14	1.447
C14-C15	1.516
C15-N16	1.432
C15-B17	1.607
B17-O18	1.336
B17-O19	1.402
O19-C20	1.337
C20=O21	1.203
C15-N22	1.561
N22=O23	1.222
N22-O24	1.219
C14:C7	1.382
C1-H25	1.090
C1-H26	1.090
C1-H27	1.091
C2-H28	1.085
C3-H29	1.094
C3-H30	1.095
C5-H31	1.089
C5-H32	1.091
C5-H33	1.090
C6-H34	1.091
C6-H35	1.091
C6-H36	1.090
C9-H37	1.078
C12-H38	1.089
C12-H39	1.090
C12-H40	1.090
C13-H41	1.090
C13-H42	1.090
C13-H43	1.090
N16-H44	1.012
N16-H45	1.011
O18-H46	0.967
C20-H47	1.092

angle	value (degrees)
C1-C2-C3	110.8
C1-C2-C7	112.3
C3-C2-C7	110.0
C2-C3-P4	113.3
C3-P4-C5	98.8
C3-P4-C6	102.2
C5-P4-C6	98.8
C2-C7-S8	116.8
C2-C7-C14	131.8
S8-C7-C14	110.8
C7-S8-C9	92.4
S8-C9-C10	112.9
C9-C10-P11	121.6
C9-C10-C14	111.3

## C[C@H](C[P@](C)c1cc(NN)ccc1O)[C@@]12CC[C@@H]1CCCS2

bond	length (Å)
C1-C2	1.526
C2-C3	1.541
C3-P4	1.859
P4-C5	1.839
P4-C6	1.825
C6:C7	1.406
C7:C8	1.387
C8-N9	1.405
N9-N10	1.410
C8:C11	1.403
C11:C12	1.379
C12:C13	1.398
C13-O14	1.361
C2-C15	1.533
C15-C16	1.552
C16-C17	1.545
C17-C18	1.543
C18-C19	1.519
C19-C20	1.523
C20-C21	1.519
C21-S22	1.806
C13:C6	1.394
C18-C15	1.556
S22-C15	1.827
C1-H23	1.090
C1-H24	1.088
C1-H25	1.091
C2-H26	1.096
C3-H27	1.093
C3-H28	1.093
C5-H29	1.089
C5-H30	1.089
C5-H31	1.091
C7-H32	1.082
N9-H33	1.007
N10-H34	1.017
N10-H35	1.011
C11-H36	1.083
C12-H37	1.080
O14-H38	0.968
C16-H39	1.090
C16-H40	1.088
C17-H41	1.088
C17-H42	1.089
C18-H43	1.091
C19-H44	1.095
C19-H45	1.093
C20-H46	1.092
C20-H47	1.091
C21-H48	1.093
C21-H49	1.089

angle	value (degrees)
C1-C2-C3	110.5
C1-C2-C15	110.9
C3-C2-C15	116.0
C2-C3-P4	118.4
C3-P4-C5	103.3
C3-P4-C6	100.1
C5-P4-C6	99.7
P4-C6-C7	122.9
P4-C6-C13	118.0
C7-C6-C13	119.0
C6-C7-C8	121.4
C7-C8-N9	122.7
C7-C8-C11	118.5
N9-C8-C11	118.7

## C[C@H](C[P@](C)c1nccnn1)N1CCCNC1

bond	length (Å)
C1-C2	1.529
C2-C3	1.529
C3-P4	1.849
P4-C5	1.839
P4-C6	1.836
C6:N7	1.346
N7:C8	1.323
C8:C9	1.392
C9:N10	1.328
N10:N11	1.329
C2-N12	1.462
N12-C13	1.456
C13-C14	1.522
C14-C15	1.525
C15-N16	1.462
N16-C17	1.447
N11:C6	1.341
C17-N12	1.460
C1-H18	1.090
C1-H19	1.090
C1-H20	1.090
C2-H21	1.094
C3-H22	1.093
C3-H23	1.092
C5-H24	1.090
C5-H25	1.090
C5-H26	1.087
C8-H27	1.083
C9-H28	1.080
C13-H29	1.091
C13-H30	1.104
C14-H31	1.092
C14-H32	1.092
C15-H33	1.094
C15-H34	1.089
N16-H35	1.014
C17-H36	1.101
C17-H37	1.086

angle	value (degrees)
C1-C2-C3	111.3
C1-C2-N12	115.1
C3-C2-N12	109.5
C2-C3-P4	111.4
C3-P4-C5	100.5
C3-P4-C6	101.7
C5-P4-C6	98.2
P4-C6-N7	119.4
P4-C6-N11	115.4
N7-C6-N11	125.1
C6-N7-C8	115.3
N7-C8-C9	120.8
C8-C9-N10	121.4
C9-N10-N11	118.3